**Heats of reaction (calculated, gas phase, 298.15 K, machine-learned potential, ±0.5 kcal/mol)**

{"reaction": "CCCC(C)(C)COC → COCC(C)(C)C1CC1 + hydrogen ([H][H])", "type": "reverse of the opening of the three-membered ring with hydrogen", "delta_h_kcal_per_mol": 36.5}
{"reaction": "COCC(C)(C)C(N)Cl + hydrogen chloride (Cl) → COCC(C)(C)CN + chlorine (ClCl)", "type": "reverse of the chlorination of a saturated carbon", "delta_h_kcal_per_mol": 36.3}
{"reaction": "CC(C)(C)Cl + dimethyl ether (COC) → COCC(C)(C)Cl + methane (C)", "type": "reverse of the exchange of groups with methane", "delta_h_kcal_per_mol": -5.2}
{"reaction": "ethane (CC) + COCC(C)N → COCC(C)(C)N + methane (C)", "type": "reverse of the exchange of groups with methane", "delta_h_kcal_per_mol": -5.8}